## Computed bond strengths (isolated molecules, 298.15 K, machine-learned potential, ±0.6 kcal/mol)

### O=C1CC(F)CN1S

bond	radicals formed	bond dissociation enthalpy (kcal/mol)
C-F	O=C1C[CH]CN1S + [F]	112.1
C-H	O=C1C[C](F)CN1S + [H]	100.3
C-H	O=C1[CH]C(F)CN1S + [H]	97.9
C-H	O=C1CC(F)[CH]N1S + [H]	93.4
S-H	O=C1CC(F)CN1[S] + [H]	75.0
N-S	O=C1CC(F)C[N]1 + [SH]	71.1

### CCC(S)NC(=O)c1ccccc1

bond	radicals formed	bond dissociation enthalpy (kcal/mol)
C-H	CCC(S)NC(=O)c1cc[c]cc1 + [H]	113.0
C-H	CCC(S)NC(=O)c1c[c]ccc1 + [H]	113.0
C-H	CCC(S)NC(=O)c1[c]cccc1 + [H]	112.3
N-H	CCC(S)[N]C(=O)c1ccccc1 + [H]	105.1
C-C	CCC(S)N[C]=O + [c]1ccccc1	102.2
C-H	[CH2]CC(S)NC(=O)c1ccccc1 + [H]	101.5
C-H	C[CH]C(S)NC(=O)c1ccccc1 + [H]	98.8
C-N	CCC([NH])S + O=[C]c1ccccc1	95.3
C-H	CC[C](S)NC(=O)c1ccccc1 + [H]	93.0
C-N	CC[CH]S + [NH]C(=O)c1ccccc1	90.5
C-C	[CH3] + [CH2]C(S)NC(=O)c1ccccc1	90.3
S-H	CCC([S])NC(=O)c1ccccc1 + [H]	88.7
C-C	[CH2]C + O=C(N[CH]S)c1ccccc1	82.1
C-S	CC[CH]NC(=O)c1ccccc1 + [SH]	69.5

### C=CC1CCC(NC)Cc2c1ccc(OC(F)(F)F)c2C

bond	radicals formed	bond dissociation enthalpy (kcal/mol)
C-F	C=CC1CCC(NC)Cc2c1ccc(O[C](F)F)c2C + [F]	127.9
C-H	C=CC1CCC(NC)Cc2c1c[c]c(OC(F)(F)F)c2C + [H]	114.3
C-H	C=CC1CCC(NC)Cc2c1[c]cc(OC(F)(F)F)c2C + [H]	112.5
C-O	C=CC1CCC(NC)Cc2c(C)[c]ccc21 + [O]C(F)(F)F	110.6
C-H	[CH]=CC1CCC(NC)Cc2c1ccc(OC(F)(F)F)c2C + [H]	110.4
C-H	C=[C]C1CCC(NC)Cc2c1ccc(OC(F)(F)F)c2C + [H]	107.2
C-C	C=CC1CCC(NC)Cc2[c]c(OC(F)(F)F)ccc21 + [CH3]	104.2
C-H	C=CC1C[CH]C(NC)Cc2c1ccc(OC(F)(F)F)c2C + [H]	99.1
C-H	C=CC1[CH]CC(NC)Cc2c1ccc(OC(F)(F)F)c2C + [H]	97.6
N-H	C=CC1CCC([N]C)Cc2c1ccc(OC(F)(F)F)c2C + [H]	94.3
C-H	[CH2]NC1CCC(C=C)c2ccc(OC(F)(F)F)c(C)c2C1 + [H]	92.9
C-H	C=CC1CC[C](NC)Cc2c1ccc(OC(F)(F)F)c2C + [H]	92.2
C-H	C=CC1CCC(NC)[CH]c2c1ccc(OC(F)(F)F)c2C + [H]	91.8
C-H	[CH2]c1c(OC(F)(F)F)ccc2c1CC(NC)CCC2C=C + [H]	90.7
C-C	[CH]=C + CNC1CC[CH]c2ccc(OC(F)(F)F)c(C)c2C1	89.2
C-N	C=CC1CC[CH]Cc2c1ccc(OC(F)(F)F)c2C + C[NH]	82.1
C-N	C=CC1CCC([NH])Cc2c1ccc(OC(F)(F)F)c2C + [CH3]	81.6
C-H	C=C[C]1CCC(NC)Cc2c1ccc(OC(F)(F)F)c2C + [H]	79.9
C-O	C=CC1CCC(NC)Cc2c1ccc([O])c2C + F[C](F)F	79.5